Bond lengths and angles, computed (gas phase, atoms numbered as in the SMILES, hydrogens last)

C=C[C@@H](CN)S/C=C\c1ccc(OC)cc1

| bond | length (Å) |
| --- | --- |
| C1=C2 | 1.334 |
| C2-C3 | 1.495 |
| C3-C4 | 1.520 |
| C4-N5 | 1.457 |
| C3-S6 | 1.834 |
| S6-C7 | 1.748 |
| C7=C8 | 1.344 |
| C8-C9 | 1.462 |
| C9:C10 | 1.394 |
| C10:C11 | 1.394 |
| C11:C12 | 1.391 |
| C12-O13 | 1.359 |
| O13-C14 | 1.414 |
| C12:C15 | 1.397 |
| C15:C16 | 1.380 |
| C16:C9 | 1.405 |

| angle | value (degrees) |
| --- | --- |
| C1-C2-C3 | 125.6 |
| C2-C3-C4 | 115.3 |
| C2-C3-S6 | 110.1 |
| C4-C3-S6 | 111.3 |
| C3-C4-N5 | 109.9 |
| C3-S6-C7 | 99.6 |
| S6-C7-C8 | 126.8 |
| C7-C8-C9 | 129.1 |
| C8-C9-C10 | 124.0 |
| C8-C9-C16 | 118.5 |
| C10-C9-C16 | 117.5 |
| C9-C10-C11 | 121.5 |
| C10-C11-C12 | 119.7 |
| C11-C12-O13 | 124.6 |

CC/C=C/c1scc(S(=O)(=O)Nc2nnon2)c1/C=C/[N+](=O)[O-]

| bond | length (Å) |
| --- | --- |
| C1-C2 | 1.528 |
| C2-C3 | 1.494 |
| C3=C4 | 1.339 |
| C4-C5 | 1.456 |
| C5:S6 | 1.725 |
| S6:C7 | 1.701 |
| C7:C8 | 1.363 |
| C8-S9 | 1.739 |
| S9=O10 | 1.423 |
| S9=O11 | 1.419 |
| S9-N12 | 1.661 |
| N12-C13 | 1.369 |
| C13:N14 | 1.379 |
| N14:N15 | 1.258 |
| N15:O16 | 1.373 |
| O16:N17 | 1.370 |
| C8:C18 | 1.435 |
| C18-C19 | 1.458 |
| C19=C20 | 1.333 |
| C20-N21 | 1.454 |
| N21=O22 | 1.226 |
| N21-O23 | 1.221 |
| C18:C5 | 1.382 |
| N17:C13 | 1.300 |

| angle | value (degrees) |
| --- | --- |
| C1-C2-C3 | 111.7 |
| C2-C3-C4 | 124.2 |
| C3-C4-C5 | 124.7 |
| C4-C5-S6 | 120.4 |
| C4-C5-C18 | 128.2 |
| S6-C5-C18 | 111.2 |
| C5-S6-C7 | 92.9 |
| S6-C7-C8 | 111.0 |
| C7-C8-S9 | 120.2 |
| C7-C8-C18 | 114.0 |
| S9-C8-C18 | 125.8 |
| C8-S9-O10 | 110.3 |
| C8-S9-O11 | 107.7 |
| C8-S9-N12 | 102.7 |